Conformers of C[C@@]1(O)CC[C@H]2NCc3nnc(NN)nc3[C@H]21, calculated (gas phase, atoms numbered as in the SMILES, hydrogens last, ±0.1 kcal/mol)

conformer: shape | energy above the lowest (kcal/mol)
- 1: C1-C2-O3-H21 -72°; N11-C12-N13-N14 13°; C12-N13-N14-H31 34° | 0.00
- 2: C1-C2-O3-H21 -62°; N11-C12-N13-N14 -164°; C12-N13-N14-H31 -81° | 0.75
- 3: C1-C2-O3-H21 51°; N11-C12-N13-N14 -15°; C12-N13-N14-H31 -32° | 1.48
- 4: C1-C2-O3-H21 -65°; N11-C12-N13-N14 165°; C12-N13-N14-H31 77° | 2.52